**Reaction enthalpies from bond strengths (computed, isolated molecules, 298.15 K, bond dissociation enthalpies in kJ/mol, from a machine-learned potential, ±3 kJ/mol)**

c1cc(CC2CCC2)cc(C2CCC2)c1 + CCl -> CC1CCC1 + Clc1cccc(CC2CCC2)c1: ΔH -3.9 kJ/mol
  broken: C-C in c1cc(CC2CCC2)cc(C2CCC2)c1 430.8, C-Cl in CCl 349.7
  formed: C-C in CC1CCC1 378.5, C-Cl in Clc1cccc(CC2CCC2)c1 405.9

c1cc(CC2CO2)cc(-c2ccncc2)c1 + OO -> OC1CO1 + OCc1cccc(-c2ccncc2)c1: ΔH -216.0 kJ/mol
  broken: C-C in c1cc(CC2CO2)cc(-c2ccncc2)c1 354.3, O-O in OO 209.5
  formed: C-O in OC1CO1 441.5, C-O in OCc1cccc(-c2ccncc2)c1 338.3

C#CCC(=O)Nc1cccc(-c2ccccc2)c1 + Cl -> C#CCC(=O)Nc1cccc(Cl)c1 + c1ccccc1: ΔH 49.8 kJ/mol
  broken: C-C in C#CCC(=O)Nc1cccc(-c2ccccc2)c1 494.3, Cl-H in Cl 431.1
  formed: C-Cl in C#CCC(=O)Nc1cccc(Cl)c1 404.6, C-H in c1ccccc1 471.0